Acidities, calculated (isolated molecules, 298.15 K, ±0.03 eV)

**CC(=O)Nc1cccc(F)c1O**

ion formed	atom	deprotonation enthalpy (eV)
CC(=O)Nc1cccc(F)c1[O-]	O	14.476
CC(=O)[N-]c1cccc(F)c1O	N	14.556
[CH2-]C(=O)Nc1cccc(F)c1O	C	15.276

**CC(=O)Oc1c(C)cccc1Cl**

ion formed	atom	deprotonation enthalpy (eV)
[CH2-]C(=O)Oc1c(C)cccc1Cl	C	15.655

**CC(=O)Oc1cccc(Br)c1[N+](=O)[O-]**

ion formed	atom	deprotonation enthalpy (eV)
[CH2-]C(=O)Oc1cccc(Br)c1[N+](=O)[O-]	C	15.199

**CC(=O)Oc1cccc(C(C)C)c1N**

ion formed	atom	deprotonation enthalpy (eV)
CC(=O)Oc1cccc(C(C)C)c1[NH-]	N	15.424
[CH2-]C(=O)Oc1cccc(C(C)C)c1N	C	15.633

**CC(=O)Oc1cccc(C(C)C)c1O**

ion formed	atom	deprotonation enthalpy (eV)
CC(=O)Oc1cccc(C(C)C)c1[O-]	O	14.674
[CH2-]C(=O)Oc1cccc(C(C)C)c1O	C	15.184

**CC(=O)Oc1cccc(C(F)(F)F)c1C#N**

ion formed	atom	deprotonation enthalpy (eV)
[CH2-]C(=O)Oc1cccc(C(F)(F)F)c1C#N	C	15.100

**CC(=O)Oc1cccc(C(F)(F)F)c1C(N)=O**

ion formed	atom	deprotonation enthalpy (eV)
[CH2-]C(=O)Oc1cccc(C(F)(F)F)c1C(N)=O	C	15.039
CC(=O)Oc1cccc(C(F)(F)F)c1C([NH-])=O	N	15.080

**CC(=O)Oc1cccc(F)c1O**

ion formed	atom	deprotonation enthalpy (eV)
CC(=O)Oc1cccc(F)c1[O-]	O	14.568
[CH2-]C(=O)Oc1cccc(F)c1O	C	15.085

**CC(=O)Oc1cccc(N(C)C)c1S(C)(=O)=O**

ion formed	atom	deprotonation enthalpy (eV)
[CH2-]C(=O)Oc1cccc(N(C)C)c1S(C)(=O)=O	C	15.709
[CH2-]S(=O)(=O)c1c(OC(C)=O)cccc1N(C)C	C	15.761

**CC(=O)Oc1cccc(O)c1-c1ccccc1**

ion formed	atom	deprotonation enthalpy (eV)
CC(=O)Oc1cccc([O-])c1-c1ccccc1	O	14.723
[CH2-]C(=O)Oc1cccc(O)c1-c1ccccc1	C	15.635

**CC(=O)Oc1cccc(S(C)(=O)=O)c1[N+](=O)[O-]**

ion formed	atom	deprotonation enthalpy (eV)
[CH2-]C(=O)Oc1cccc(S(C)(=O)=O)c1[N+](=O)[O-]	C	15.051
[CH2-]S(=O)(=O)c1cccc(OC(C)=O)c1[N+](=O)[O-]	C	15.382

**CC(=O)Oc1cccc(S)c1C(N)=O**

ion formed	atom	deprotonation enthalpy (eV)
CC(=O)Oc1cccc([S-])c1C(N)=O	S	14.158
[CH2-]C(=O)Oc1cccc(S)c1C(N)=O	C	15.078